# Calculated heats of reaction (isolated molecules, 298.15 K, ±0.03 eV)

reaction: type; reaction enthalpy (eV)
CC(C)(C)C1CCCC(S)C1 + chlorine, ClCl ⇌ CC(C)(C)C1CC(S)CC(Cl)C1 + hydrogen chloride, Cl: chlorination of a saturated carbon; -1.383
CC(C)(C)C1CCCC(S)C1 + methane, C ⇌ ethane, CC + CC(C)C1CCCC(S)C1: exchange of groups with methane; 0.171
CC(C)(C)C1CCCC(S)C1 + chlorine, ClCl ⇌ CC(C)(C)C1(Cl)CCCC(S)C1 + hydrogen chloride, Cl: chlorination of a saturated carbon; -1.383
CC(C)(C)C1CCCC(S)C1 + methane, C ⇌ isobutane, CC(C)C + CC1CCCC(S)C1: exchange of groups with methane; 0.081
CC(C)(C)C1CCCC([N+](=O)[O-])C1 + 3 hydrogen, [H][H] ⇌ CC(C)(C)C1CCCC(N)C1 + 2 water, O: reduction of the nitro group with hydrogen; -4.425
CC(C)(C)C1CCCC([N+](=O)[O-])C1 + chlorine, ClCl ⇌ CC(C)(C)C1CCC(Cl)C([N+](=O)[O-])C1 + hydrogen chloride, Cl: chlorination of a saturated carbon; -1.306
CC(C)(C)C1CCCC([N+](=O)[O-])C1 + chlorine, ClCl ⇌ CC(C)(C)C1CCCC(Cl)([N+](=O)[O-])C1 + hydrogen chloride, Cl: chlorination of a saturated carbon; -1.194
CC(C)(C)C1CCCC([N+](=O)[O-])C1 + methane, C ⇌ isobutane, CC(C)C + CC1CCCC([N+](=O)[O-])C1: exchange of groups with methane; 0.087
CC(C)C1CCCC(C#N)C1 + chlorine, ClCl ⇌ CC(C)C1CC(Cl)CC(C#N)C1 + hydrogen chloride, Cl: chlorination of a saturated carbon; -1.362
CC(C)C1CCCC(C#N)C1 + water, O ⇌ CC(C)C1CCCC(C(N)=O)C1: addition of water to the C≡N bond; -0.706
CC(C)C1CCCC(C#N)C1 + methane, C ⇌ ethane, CC + CCC1CCCC(C#N)C1: exchange of groups with methane; 0.130
CC(C)C1CCCC(C#N)C1 + methane, C ⇌ hydrogen cyanide, C#N + CC1CCCC(C(C)C)C1: exchange of groups with methane; 0.431
CC(C)C1CCCC(C(=O)O)C1 + methanol, CO ⇌ COC(=O)C1CCCC(C(C)C)C1 + water, O: esterification with methanol; -0.212
CC(C)C1CCCC(C(=O)O)C1 + methane, C ⇌ ethane, CC + CCC1CCCC(C(=O)O)C1: exchange of groups with methane; 0.128
CC(C)C1CCCC(C(=O)O)C1 ⇌ isopropylcyclohexane, CC(C)C1CCCCC1 + carbon dioxide, O=C=O: loss of carbon dioxide; -0.215
CC(C)C1CCCC(C(=O)O)C1 + chlorine, ClCl ⇌ CC(C)C1CC(Cl)CC(C(=O)O)C1 + hydrogen chloride, Cl: chlorination of a saturated carbon; -1.380
CC(C)C1CCCC(Cc2ccccc2)C1 + methane, C ⇌ CC1CCCC(Cc2ccccc2)C1 + propane, CCC: exchange of groups with methane; 0.111
CC(C)C1CCCC(Cc2ccccc2)C1 + chlorine, ClCl ⇌ CC(C)(Cl)C1CCCC(Cc2ccccc2)C1 + hydrogen chloride, Cl: chlorination of a saturated carbon; -1.464
CC(C)C1CCCC(Cc2ccccc2)C1 + chlorine, ClCl ⇌ CC(C)C1CCCC(Cc2ccc(Cl)cc2)C1 + hydrogen chloride, Cl: chlorination of the aromatic ring; -1.224
CC(C)C1CCCC(Cc2ccccc2)C1 + chlorine, ClCl ⇌ CC(C)C1CCCC(Cc2ccccc2)C1Cl + hydrogen chloride, Cl: chlorination of a saturated carbon; -1.436
CC(C)C1CCCC(Cl)C1 + methane, C ⇌ CC1CCCC(Cl)C1 + propane, CCC: exchange of groups with methane; 0.109
CC(C)C1CCCC(Cl)C1 + chlorine, ClCl ⇌ CC(C)C1CC(Cl)CC(Cl)C1 + hydrogen chloride, Cl: chlorination of a saturated carbon; -1.359
CC(C)C1CCCC(Cl)C1 ⇌ CC(C)C1C=CCCC1 + hydrogen chloride, Cl: loss of hydrogen chloride; 0.713
CC(C)C1CCCC(Cl)C1 + chlorine, ClCl ⇌ CC(C)C1CC(Cl)CCC1Cl + hydrogen chloride, Cl: chlorination of a saturated carbon; -1.407